## Conformers, calculated (isolated molecules, atoms numbered as in the SMILES, hydrogens last, ±0.4 kJ/mol)

### CC(C)(C)C(=S)CC1CC1

conformer: shape | energy above the lowest (kJ/mol)
1: C1-C2-C5-S6 14°; C2-C5-C7-C8 -160°; C5-C7-C8-C9 83° | 0.00
2: C1-C2-C5-S6 -107°; C2-C5-C7-C8 97°; C5-C7-C8-C9 150° | 0.59
3: C1-C2-C5-S6 120°; C2-C5-C7-C8 130°; C5-C7-C8-C9 -89° | 0.91
4: C1-C2-C5-S6 -140°; C2-C5-C7-C8 170°; C5-C7-C8-C9 90° | 1.36

### CC(C)(C)C(=S)CCN

1: C1-C2-C5-S6 103°; C2-C5-C7-C8 160°; C5-C7-C8-N9 -67°; C7-C8-N9-H23 -168° | 0.00
2: C1-C2-C5-S6 14°; C2-C5-C7-C8 -160°; C5-C7-C8-N9 65°; C7-C8-N9-H23 54° | 2.87
3: C1-C2-C5-S6 -127°; C2-C5-C7-C8 -108°; C5-C7-C8-N9 178°; C7-C8-N9-H23 -174° | 3.70
4: C1-C2-C5-S6 -7°; C2-C5-C7-C8 -107°; C5-C7-C8-N9 -178°; C7-C8-N9-H23 -59° | 3.97
5: C1-C2-C5-S6 115°; C2-C5-C7-C8 -111°; C5-C7-C8-N9 -180°; C7-C8-N9-H23 -70° | 5.70

### CC(C)(C)C(=S)CN

1: C1-C2-C5-S6 -128°; C2-C5-C7-N8 -106°; C5-C7-N8-H20 60° | 0.00
2: C1-C2-C5-S6 -123°; C2-C5-C7-N8 -108°; C5-C7-N8-H20 -61° | 1.86
3: C1-C2-C5-S6 -71°; C2-C5-C7-N8 -77°; C5-C7-N8-H20 -56° | 6.51
4: C1-C2-C5-S6 -18°; C2-C5-C7-N8 -91°; C5-C7-N8-H20 86° | 13.17

### CC(C)(C)C(=S)COC(F)(F)F

1: C1-C2-C5-S6 -23°; C2-C5-C7-O8 53°; C5-C7-O8-C9 -169°; C7-O8-C9-F10 -177° | 0.00
2: C1-C2-C5-S6 20°; C2-C5-C7-O8 -46°; C5-C7-O8-C9 -95°; C7-O8-C9-F10 55° | 0.32
3: C1-C2-C5-S6 -103°; C2-C5-C7-O8 -167°; C5-C7-O8-C9 97°; C7-O8-C9-F10 -53° | 1.92

### CC(C)(C)CC(=S)CC#N

1: C1-C2-C5-C6 175°; C2-C5-C6-S7 92°; C5-C6-C8-C9 -34° | 0.00
2: C1-C2-C5-C6 172°; C2-C5-C6-S7 85°; C5-C6-C8-C9 -57° | 0.28
3: C1-C2-C5-C6 53°; C2-C5-C6-S7 -104°; C5-C6-C8-C9 -112° | 6.43

### CC(C)(C)CC(=S)c1ccc(F)cc1

1: C1-C2-C5-C6 178°; C2-C5-C6-S7 -97°; C5-C6-C8-C9 -151° | 0.00
2: C1-C2-C5-C6 61°; C2-C5-C6-S7 -95°; C5-C6-C8-C9 -154° | 0.03